Computed enthalpies of isomers (gas phase, 298.15 K, machine-learned potential, ±0.9 kJ/mol)

C12H18F3NO:

isomer	relative enthalpy (kJ/mol)
FC(F)(F)[C@H]1C[C@H]2CCC[C@H]3CC[C@@H]3N[C@@H]2O1	0.0
FC(F)(F)[C@H]1C[C@H]2CCC[C@@H]3CC[C@H]3N[C@H]2O1	4.6
FC(F)(F)[C@H]1C[C@H]2CCC[C@@H]3CC[C@H]3N[C@@H]2O1	6.7
FC(F)(F)[C@H]1C[C@H]2CCC[C@H]3CC[C@@H]3N[C@H]2O1	8.5

C9H14O2:

isomer	relative enthalpy (kJ/mol)
OCC[C@H]1CCC=C1[C@@H]1CO1	0.0
OCC[C@H]1CCC=C1[C@H]1CO1	5.8

C7H16N2O:

isomer	relative enthalpy (kJ/mol)
CN(C)[C@H]1CC[C@@H](CO)N1	0.0
CN(C)[C@H]1CC[C@H](CO)N1	6.5